# Bonds broken and formed, calculated (isolated molecules, 298.15 K, bond dissociation enthalpies in kJ/mol, from a machine-learned potential, ±2 kJ/mol)

CC(C)(C)COC(=O)CO + OO (hydrogen peroxide) -> CC(C)(C)CO + O=C(CO)OO: ΔH 9.9 kJ/mol
  broken: C-O in CC(C)(C)COC(=O)CO 393.9, O-O in OO (hydrogen peroxide) 209.5
  formed: C-O in CC(C)(C)CO 397.2, O-O in O=C(CO)OO 196.3